## Computed reaction enthalpies from bond strengths (isolated molecules, 298.15 K, bond dissociation enthalpies in kJ/mol, from a machine-learned potential, ±2 kJ/mol)

Nc1ccc(C(Br)c2ccccc2)cc1 + C -> CBr + Nc1ccc(Cc2ccccc2)cc1: ΔH 19 kJ/mol
  broken: Br-C in Nc1ccc(C(Br)c2ccccc2)cc1 218, C-H in C 438
  formed: Br-C in CBr 294, C-H in Nc1ccc(Cc2ccccc2)cc1 343

COC(=O)c1cc(O)no1 + S -> Oc1cc(S)on1 + COC=O: ΔH 34 kJ/mol
  broken: C-C in COC(=O)c1cc(O)no1 459, S-H in S 380
  formed: C-S in Oc1cc(S)on1 389, C-H in COC=O 416

NCCC(O)=CS + Cl -> NCCl + CC(O)=CS: ΔH 11 kJ/mol
  broken: C-C in NCCC(O)=CS 296, Cl-H in Cl 431
  formed: C-Cl in NCCl 343, C-H in CC(O)=CS 373

Oc1ccc(O)s1 + N -> NO + Oc1cccs1: ΔH 148 kJ/mol
  broken: O-C in Oc1ccc(O)s1 459, N-H in N 449
  formed: O-N in NO 266, C-H in Oc1cccs1 494

O=S(=O)(Cc1ccccc1)NCCl + Cl -> ClCCl + NS(=O)(=O)Cc1ccccc1: ΔH 30 kJ/mol
  broken: C-N in O=S(=O)(Cc1ccccc1)NCCl 375, Cl-H in Cl 431
  formed: C-Cl in ClCCl 330, N-H in NS(=O)(=O)Cc1ccccc1 446

CC#CC=CC(=O)O + BrBr -> O=C(O)Br + CC#CC=CBr: ΔH 8 kJ/mol
  broken: C-C in CC#CC=CC(=O)O 448, Br-Br in BrBr 192
  formed: C-Br in O=C(O)Br 288, C-Br in CC#CC=CBr 344

CC(O)C(O)S(C)=O + N -> CC(N)O + CS(=O)CO: ΔH 43 kJ/mol
  broken: C-C in CC(O)C(O)S(C)=O 355, N-H in N 449
  formed: C-N in CC(N)O 370, C-H in CS(=O)CO 391